**Reaction thermochemistry, computed (isolated molecules, 298.15 K, machine-learned potential, ±2 kJ/mol)**

{"reaction": "c1ccc(CC2C3CC23)cc1 + [H][H] → CC1CC1Cc1ccccc1", "type": "opening of the four-membered ring with hydrogen", "delta_h_kj_per_mol": -199.1, "gibbs_energy_of_reaction_kj_per_mol": -165.7}
{"reaction": "C#CC1C2C=CC12 + Br → C#CC1C2CC(Br)C12", "type": "addition of hydrogen bromide to the C=C bond", "delta_h_kj_per_mol": -129.4, "gibbs_energy_of_reaction_kj_per_mol": -84.4}